**Conformers (computed, gas phase, atoms numbered as in the SMILES, hydrogens last, ±0.1 kcal/mol)**

**CC(=O)Nc1cc(Br)c(O)c2cc(SCF)ccc12**

{"conformer": "1", "shape": "C1-C2-N4-C5 -180°; C2-N4-C5-C6 -16°; C7-C9-O10-H25 0°; C12-C13-S14-C15 -136°; C13-S14-C15-F16 -81°", "relative_energy_kcal_per_mol": 0.00}
{"conformer": "2", "shape": "C1-C2-N4-C5 -178°; C2-N4-C5-C6 -18°; C7-C9-O10-H25 -1°; C12-C13-S14-C15 21°; C13-S14-C15-F16 -79°", "relative_energy_kcal_per_mol": 0.03}
{"conformer": "3", "shape": "C1-C2-N4-C5 -179°; C2-N4-C5-C6 -5°; C7-C9-O10-H25 0°; C12-C13-S14-C15 130°; C13-S14-C15-F16 81°", "relative_energy_kcal_per_mol": 0.18}
{"conformer": "4", "shape": "C1-C2-N4-C5 -8°; C2-N4-C5-C6 100°; C7-C9-O10-H25 1°; C12-C13-S14-C15 -20°; C13-S14-C15-F16 78°", "relative_energy_kcal_per_mol": 0.59}
{"conformer": "5", "shape": "C1-C2-N4-C5 173°; C2-N4-C5-C6 -112°; C7-C9-O10-H25 1°; C12-C13-S14-C15 137°; C13-S14-C15-F16 83°", "relative_energy_kcal_per_mol": 0.99}

**CC(=O)Nc1cc(Br)ccc1C[C@H]1CC[C@H]2CCCCCC[C@H]2C1**

{"conformer": "1", "shape": "C1-C2-N4-C5 177°; C2-N4-C5-C6 2°; C10-C11-C12-C13 -102°; C11-C12-C13-C14 66°; C12 on C13 equatorial; C17 on C16 axial; C22 on C23 equatorial", "relative_energy_kcal_per_mol": 0.00}
{"conformer": "2", "shape": "C1-C2-N4-C5 180°; C2-N4-C5-C6 1°; C10-C11-C12-C13 -102°; C11-C12-C13-C14 66°; C12 on C13 equatorial; C17 on C16 axial; C22 on C23 equatorial", "relative_energy_kcal_per_mol": 1.08}
{"conformer": "3", "shape": "C1-C2-N4-C5 -1°; C2-N4-C5-C6 -54°; C10-C11-C12-C13 -81°; C11-C12-C13-C14 171°; C12 on C13 equatorial; C17 on C16 axial; C22 on C23 equatorial", "relative_energy_kcal_per_mol": 1.72}
{"conformer": "4", "shape": "C1-C2-N4-C5 -176°; C2-N4-C5-C6 114°; C10-C11-C12-C13 103°; C11-C12-C13-C14 174°; C12 on C13 equatorial; C17 on C16 axial; C22 on C23 equatorial", "relative_energy_kcal_per_mol": 1.73}
{"conformer": "5", "shape": "C1-C2-N4-C5 178°; C2-N4-C5-C6 12°; C10-C11-C12-C13 -16°; C11-C12-C13-C14 171°; C12 on C13 equatorial; C17 on C16 axial; C22 on C23 equatorial", "relative_energy_kcal_per_mol": 1.84}

**CC(=O)Nc1cc(Br)ccc1C[C@H]1CC[C@H]2CCCCCC[C@@H]2C1**

{"conformer": "1", "shape": "C1-C2-N4-C5 176°; C2-N4-C5-C6 5°; C10-C11-C12-C13 -103°; C11-C12-C13-C14 66°; C12 on C13 axial; C17 on C16 equatorial; C22 on C23 equatorial", "relative_energy_kcal_per_mol": 0.00}
{"conformer": "2", "shape": "C1-C2-N4-C5 179°; C2-N4-C5-C6 3°; C10-C11-C12-C13 103°; C11-C12-C13-C14 180°", "relative_energy_kcal_per_mol": 0.66}
{"conformer": "3", "shape": "C1-C2-N4-C5 14°; C2-N4-C5-C6 -107°; C10-C11-C12-C13 -80°; C11-C12-C13-C14 169°; C12 on C13 axial; C17 on C16 equatorial; C22 on C23 equatorial", "relative_energy_kcal_per_mol": 0.66}
{"conformer": "4", "shape": "C1-C2-N4-C5 -178°; C2-N4-C5-C6 -3°; C10-C11-C12-C13 -90°; C11-C12-C13-C14 -66°", "relative_energy_kcal_per_mol": 1.14}
{"conformer": "5", "shape": "C1-C2-N4-C5 -176°; C2-N4-C5-C6 -5°; C10-C11-C12-C13 -4°; C11-C12-C13-C14 166°", "relative_energy_kcal_per_mol": 1.29}

**CC(=O)Nc1cc(Br)ccc1C[C@H]1CC[C@@H]2CCCCCC[C@H]2C1**

{"conformer": "1", "shape": "C1-C2-N4-C5 172°; C2-N4-C5-C6 -115°; C10-C11-C12-C13 -106°; C11-C12-C13-C14 59°; C12 on C13 equatorial; C17 on C16 equatorial; C22 on C23 equatorial", "relative_energy_kcal_per_mol": 0.00}
{"conformer": "2", "shape": "C1-C2-N4-C5 10°; C2-N4-C5-C6 -75°; C10-C11-C12-C13 107°; C11-C12-C13-C14 -178°; C12 on C13 equatorial; C17 on C16 equatorial; C22 on C23 equatorial", "relative_energy_kcal_per_mol": 0.66}
{"conformer": "3", "shape": "C1-C2-N4-C5 173°; C2-N4-C5-C6 10°; C10-C11-C12-C13 -90°; C11-C12-C13-C14 -67°; C12 on C13 equatorial; C17 on C16 equatorial; C22 on C23 equatorial", "relative_energy_kcal_per_mol": 1.08}
{"conformer": "4", "shape": "C1-C2-N4-C5 0°; C2-N4-C5-C6 -55°; C10-C11-C12-C13 -81°; C11-C12-C13-C14 171°; C12 on C13 equatorial; C17 on C16 equatorial; C22 on C23 equatorial", "relative_energy_kcal_per_mol": 1.24}
{"conformer": "5", "shape": "C1-C2-N4-C5 -177°; C2-N4-C5-C6 116°; C10-C11-C12-C13 105°; C11-C12-C13-C14 173°; C12 on C13 equatorial; C17 on C16 equatorial; C22 on C23 equatorial", "relative_energy_kcal_per_mol": 1.57}